Isomers, computed (isolated molecules, 298.15 K)

C11H13NO (±0.02 eV):

isomer	relative enthalpy (eV)
Cc1ccc([C@H]2CCC(=O)N2)cc1	0.000
O=C1CC[C@H](Cc2ccccc2)N1	0.048
Nc1ccc([C@H]2CCCC2=O)cc1	0.555
Cc1ccc([C@H]2NC(=O)[C@@H]2C)cc1	0.729
N[C@H]1CC[C@H](c2ccccc2)C1=O	0.738
C[C@H]1CC[C@H](c2ccncc2)C1=O	0.756
C[C@H]1C(=O)N[C@@H]1Cc1ccccc1	0.794
O=C[C@H]1CCN(c2ccccc2)C1	1.258

C16H17NO (±0.012 eV):

isomer	relative enthalpy (eV)
Nc1ccc(/C=C\OCCc2ccccc2)cc1	0.000
Nc1ccc(/C=C/OCCc2ccccc2)cc1	0.018

C12H20O3 (±0.011 eV):

isomer	relative enthalpy (eV)
C1CC[C@H]2OCC[C@H]3OCCC[C@]23OC1	0.000
C1CC[C@H]2OCC[C@@H]3OCCC[C@]23OC1	0.039
C1CC[C@H]2OCC[C@H]3OCCC[C@@]23OC1	0.105
C1CC[C@H]2OCC[C@@H]3OCCC[C@@]23OC1	0.338

C12H12N2OS (±0.03 eV):

isomer	relative enthalpy (eV)
CSc1ccc2ccc(NC(C)=O)nc2c1	0.000
CSc1nc(CO)cc(-c2ccccc2)n1	0.874
O=CN(Cc1ccncc1)Cc1cccs1	1.271
c1ccc(N[C@H]2CCOc3ncsc32)cc1	1.398
CSc1cncc(COc2ccccc2)n1	1.710
C#C[C@]1(NC(=O)c2ccccn2)CCCS1	2.336